# Conformers (computed, isolated molecules, atoms numbered as in the SMILES, hydrogens last, ±0.4 kJ/mol)

## NC[C@H]1CCC[C@H]2C[C@@H](N)[C@@H]2CC1

conformer	shape	relative energy (kJ/mol)
1	H14-N1-C2-C3 174°; N1-C2-C3-C4 170°; C8-C9-N10-H29 60°	0.00
2	H14-N1-C2-C3 173°; N1-C2-C3-C4 171°; C8-C9-N10-H29 180°	0.59
3	H14-N1-C2-C3 -173°; N1-C2-C3-C4 58°; C8-C9-N10-H29 60°	0.74
4	H14-N1-C2-C3 57°; N1-C2-C3-C4 58°; C8-C9-N10-H29 -75°	2.09
5	H14-N1-C2-C3 71°; N1-C2-C3-C4 172°; C8-C9-N10-H29 44°	2.20

## NC[C@H]1CCC[C@H]2CCCN[C@H]21

conformer	shape	relative energy (kJ/mol)
1	H13-N1-C2-C3 64°; N1-C2-C3-C4 -60°; C2 on C3 equatorial; C8 on C7 equatorial; N11 on C12 axial; C6 on C7 axial; C3 on C12 equatorial; hydrogen bond N11-H···N1 2.16 Å	0.00
2	H13-N1-C2-C3 68°; N1-C2-C3-C4 176°; C2 on C3 equatorial; C8 on C7 equatorial; N11 on C12 axial; C6 on C7 axial; C3 on C12 equatorial	4.10
3	H13-N1-C2-C3 175°; N1-C2-C3-C4 69°; C2 on C3 equatorial; C8 on C7 equatorial; N11 on C12 axial; C6 on C7 axial; C3 on C12 equatorial	5.41
4	H13-N1-C2-C3 167°; N1-C2-C3-C4 170°; C2 on C3 equatorial; C8 on C7 equatorial; N11 on C12 axial; C6 on C7 axial; C3 on C12 equatorial	8.37
5	H13-N1-C2-C3 -33°; N1-C2-C3-C4 -43°; C2 on C3 equatorial; C8 on C7 equatorial; N11 on C12 axial; C6 on C7 axial; C3 on C12 equatorial	13.51

## NC[C@H]1CCC[C@H]2CCCN[C@@H]21

conformer	shape	relative energy (kJ/mol)
1	H13-N1-C2-C3 69°; N1-C2-C3-C4 159°; C2 on C3 equatorial; C8 on C7 equatorial; N11 on C12 equatorial; C6 on C7 equatorial; C3 on C12 equatorial; hydrogen bond N1-H···N11 2.24 Å	0.00
2	H13-N1-C2-C3 -65°; N1-C2-C3-C4 -73°; C2 on C3 equatorial; C8 on C7 equatorial; N11 on C12 equatorial; C6 on C7 equatorial; C3 on C12 equatorial	3.05
3	H13-N1-C2-C3 -75°; N1-C2-C3-C4 61°; C2 on C3 equatorial; C8 on C7 equatorial; N11 on C12 equatorial; C6 on C7 equatorial; C3 on C12 equatorial	4.13
4	H13-N1-C2-C3 -160°; N1-C2-C3-C4 -60°; C2 on C3 equatorial; C8 on C7 equatorial; N11 on C12 equatorial; C6 on C7 equatorial; C3 on C12 equatorial	5.69
5	H13-N1-C2-C3 -77°; N1-C2-C3-C4 144°; C2 on C3 equatorial; C8 on C7 equatorial; N11 on C12 equatorial; C6 on C7 equatorial; C3 on C12 equatorial	14.44

## NC[C@H]1CCC[C@@H]2CCCN[C@H]21

conformer	shape	relative energy (kJ/mol)
1	H13-N1-C2-C3 -171°; N1-C2-C3-C4 163°; C2 on C3 axial; C8 on C7 equatorial; N11 on C12 equatorial; C6 on C7 equatorial; C3 on C12 equatorial; hydrogen bond N1-H···N11 2.26 Å	0.00
2	H13-N1-C2-C3 -74°; N1-C2-C3-C4 62°; C2 on C3 axial; C8 on C7 equatorial; N11 on C12 equatorial; C6 on C7 equatorial; C3 on C12 equatorial	4.51
3	H13-N1-C2-C3 -75°; N1-C2-C3-C4 142°; C2 on C3 axial; C8 on C7 equatorial; N11 on C12 equatorial; C6 on C7 equatorial; C3 on C12 equatorial	10.25
4	H13-N1-C2-C3 -77°; N1-C2-C3-C4 -75°; C2 on C3 axial; C8 on C7 equatorial; N11 on C12 equatorial; C6 on C7 equatorial; C3 on C12 equatorial	10.88
5	H13-N1-C2-C3 69°; N1-C2-C3-C4 -76°; C2 on C3 axial; C8 on C7 equatorial; N11 on C12 equatorial; C6 on C7 equatorial; C3 on C12 equatorial	14.83

## NC[C@H]1CCCC[C@@H](C(F)(F)F)[C@H]1Oc1nccc(S)n1

conformer	shape	relative energy (kJ/mol)
1	H22-N1-C2-C3 -160°; N1-C2-C3-C4 172°; C7-C8-C9-F10 69°; C8-C13-O14-C15 -122°; C13-O14-C15-N16 -10°	0.00
2	H22-N1-C2-C3 -163°; N1-C2-C3-C4 173°; C7-C8-C9-F10 -59°; C8-C13-O14-C15 -116°; C13-O14-C15-N16 174°; hydrogen bond N1-H···N21 2.29 Å	4.88
3	H22-N1-C2-C3 -171°; N1-C2-C3-C4 171°; C7-C8-C9-F10 -178°; C8-C13-O14-C15 -109°; C13-O14-C15-N16 -16°; hydrogen bond N1-H···N16 2.27 Å	8.00
4	H22-N1-C2-C3 -80°; N1-C2-C3-C4 165°; C7-C8-C9-F10 -173°; C8-C13-O14-C15 -112°; C13-O14-C15-N16 -7°	8.69
5	H22-N1-C2-C3 -53°; N1-C2-C3-C4 177°; C7-C8-C9-F10 55°; C8-C13-O14-C15 -125°; C13-O14-C15-N16 176°	10.83

## NC[C@H]1CCCC[C@H](CN[C@H]2CC[C@@H]3CCC[C@@H]32)N1

conformer	shape	relative energy (kJ/mol)
1	H20-N1-C2-C3 -63°; N1-C2-C3-C4 179°; C7-C8-C9-N10 167°; C8-C9-N10-C11 168°; C9-N10-C11-C12 165°; hydrogen bond N1-H···N10 2.26 Å	0.00
2	H20-N1-C2-C3 68°; N1-C2-C3-C4 176°; C7-C8-C9-N10 167°; C8-C9-N10-C11 164°; C9-N10-C11-C12 59°; hydrogen bond N1-H···N10 2.26 Å	5.64
3	H20-N1-C2-C3 161°; N1-C2-C3-C4 169°; C7-C8-C9-N10 179°; C8-C9-N10-C11 -176°; C9-N10-C11-C12 -46°; hydrogen bond N10-H···N1 2.24 Å	7.10
4	H20-N1-C2-C3 -168°; N1-C2-C3-C4 -65°; C7-C8-C9-N10 -176°; C8-C9-N10-C11 -174°; C9-N10-C11-C12 73°; hydrogen bond N19-H···N1 2.30 Å	9.96
5	H20-N1-C2-C3 58°; N1-C2-C3-C4 68°; C7-C8-C9-N10 69°; C8-C9-N10-C11 -174°; C9-N10-C11-C12 72°	20.28